# Reaction thermochemistry (computed, gas phase, 298.15 K, ±0.7 kcal/mol)

| reaction | reaction enthalpy (kcal/mol) |
| --- | --- |
| COCCC(CC(=O)O)C(=O)OC + O (water) ⇌ COCCC(CC(=O)O)C(=O)O + CO (methanol) | 5.7 |
| CNC(=O)CC(CCOC)C(=O)O + O (water) ⇌ COCCC(CC(=O)O)C(=O)O + CN (methylamine) | 8.6 |
| CCC(CC1CC1)NC(C)=O + COC (dimethyl ether) ⇌ COCCC(CC1CC1)NC(C)=O + C (methane) | -6.4 |
| CC(=O)O (acetic acid) + COCCC(N)CC1CC1 ⇌ COCCC(CC1CC1)NC(C)=O + O (water) | -7.1 |
| CCCOC + CN(C)CCCN ⇌ COCCC(CN)CN(C)C + C (methane) | -3.6 |
| CCC(CN)CN(C)C + COC (dimethyl ether) ⇌ COCCC(CN)CN(C)C + C (methane) | -5.9 |
| COCCC(C(=O)OC)C(S)Cl + Cl (hydrogen chloride) ⇌ COCCC(CS)C(=O)OC + ClCl (chlorine) | 26.9 |
| CO (methanol) + COCCC(CS)C(=O)O ⇌ COCCC(CS)C(=O)OC + O (water) | -5.5 |
| COCCC(C)NC(C)=O + C[N+](=O)[O-] (nitromethane) ⇌ COCCC(C[N+](=O)[O-])NC(C)=O + C (methane) | -4.8 |
| CC(=O)NCC[N+](=O)[O-] + CCCOC ⇌ COCCC(C[N+](=O)[O-])NC(C)=O + C (methane) | -6.0 |
| CC (ethane) + COCCC(F)CC(C)C ⇌ COCCC(F)CC(C)(C)C + C (methane) | -3.7 |
| COCC(Cl)C(F)CC(C)(C)C + Cl (hydrogen chloride) ⇌ COCCC(F)CC(C)(C)C + ClCl (chlorine) | 29.8 |